## Bond lengths and angles of CO[C@@H](CC#N)N=O (computed, gas phase, atoms numbered as in the SMILES, hydrogens last)

{"bond": "C1-O2", "length_angstrom": 1.421}
{"bond": "O2-C3", "length_angstrom": 1.378}
{"bond": "C3-C4", "length_angstrom": 1.521}
{"bond": "C4-C5", "length_angstrom": 1.460}
{"bond": "C5#N6", "length_angstrom": 1.156}
{"bond": "C3-N7", "length_angstrom": 1.513}
{"bond": "N7=O8", "length_angstrom": 1.205}

{"angle": "C1-O2-C3", "value_degrees": 112.8}
{"angle": "O2-C3-C4", "value_degrees": 108.7}
{"angle": "O2-C3-N7", "value_degrees": 109.4}
{"angle": "C4-C3-N7", "value_degrees": 107.8}
{"angle": "C3-C4-C5", "value_degrees": 111.0}
{"angle": "C4-C5-N6", "value_degrees": 178.8}
{"angle": "C3-N7-O8", "value_degrees": 111.9}